# Geometry and vibrations, computed (gas phase, Å, at the energy minimum)

## NC(=O)c1cc(S(=O)(=O)c2nc[nH]n2)c(CCO)cc1C=O, C12H12N4O5S

34
NC(=O)c1cc(S(=O)(=O)c2nc[nH]n2)c(CCO)cc1C=O
C -0.0063 1.7745 1.5359
H 1.4827 -0.1763 -4.0588
O 2.6477 0.2585 -2.3978
C -0.4792 2.3788 0.3629
H 2.7268 -0.6281 -2.0295
C 0.5253 0.4926 1.4601
H 1.2708 1.4034 -3.2986
H 0.3142 -1.2966 -2.2567
H -0.7842 2.1874 -1.7265
C -0.4012 1.6920 -0.8435
H -0.6720 0.0229 -2.8695
S 1.2630 -1.8112 0.3093
C 1.4295 0.3440 -3.0976
C -2.0365 -3.6698 0.4753
O 2.1078 -2.0682 -0.8168
O 1.7323 -2.0426 1.6363
C -0.0094 2.5039 2.8458
N -0.3786 -3.5326 -0.9845
C 0.1417 0.4134 -0.9490
C -0.1912 -2.7929 0.0927
N -0.2258 1.7300 3.9398
H -2.9750 -3.9899 0.8923
H -0.5425 0.7827 3.8642
C -1.1345 3.7257 0.3436
H 0.9215 0.0012 2.3370
O 0.1951 3.7016 2.9191
H -1.3661 4.1790 1.3122
O -1.4131 4.2793 -0.6960
N -1.5713 -4.0932 -0.7150
N -1.1812 -2.8327 1.0219
C 0.2369 -0.2135 -2.3126
C 0.6016 -0.1707 0.2389
H -0.2490 2.1860 4.8335
H -1.9793 -4.7384 -1.3683

Vibrational wavenumbers, cm⁻¹: 24, 34, 40, 50, 56, 79, 93, 114, 134, 142, 160, 181, 201, 231, 245, 257, 270, 273, 300, 337, 349, 369, 400, 418, 449, 461, 499, 509, 552, 563, 579, 591, 606, 650, 664, 673, 682, 731, 746, 754, 791, 805, 874, 880, 937, 949, 953, 981, 998, 1015, 1018, 1063, 1095, 1110, 1117, 1127, 1168, 1178, 1183, 1196, 1235, 1267, 1285, 1288, 1322, 1332, 1370, 1377, 1387, 1396, 1416, 1420, 1431, 1447, 1476, 1504, 1516, 1524, 1530, 1597, 1628, 1647, 1744, 1753, 3013, 3055, 3055, 3084, 3132, 3186, 3209, 3274, 3606, 3661, 3744, 3775
Zero-point energy: 655.5 kJ/mol
Entropy at 298.15 K (vibrations below 60 cm^-1 counted as 60): 621.4 J/(mol K)
Rotational constants (GHz): 0.369, 0.195, 0.165

## N#CCCC(=O)O/N=C\B(O)O, C5H7BN2O4

19
N#CCCC(=O)O/N=C\B(O)O
C -1.1991 0.1045 -1.2536
O -2.1310 -0.4967 -1.6974
N -1.7878 -0.4609 0.9234
O -0.8848 0.2481 0.0601
H 1.6767 0.1351 -3.1373
N 1.9657 -1.3428 -0.3587
O 1.2624 0.0179 2.1814
H 1.3581 -0.5360 1.3977
C -1.3143 -0.4462 2.1088
H 0.3709 1.5486 -1.5281
C 0.9032 -0.3077 -2.5129
C -0.1207 0.7569 -2.0879
H 0.4109 -1.0929 -3.0849
H 0.6723 1.3503 4.0803
B 0.0202 0.2148 2.6630
H -1.9876 -0.9447 2.8002
O -0.1601 0.9925 3.7622
C 1.5321 -0.9097 -1.3377
H -0.5870 1.1689 -2.9786

Vibrational wavenumbers, cm⁻¹: 36, 43, 73, 90, 119, 124, 181, 226, 247, 272, 367, 391, 438, 441, 549, 584, 604, 628, 675, 708, 746, 794, 846, 860, 918, 943, 990, 1024, 1030, 1042, 1049, 1156, 1233, 1253, 1295, 1356, 1366, 1381, 1460, 1481, 1488, 1678, 1836, 2303, 3077, 3091, 3129, 3143, 3156, 3748, 3849
Zero-point energy: 356.0 kJ/mol
Entropy at 298.15 K (vibrations below 60 cm^-1 counted as 60): 462.8 J/(mol K)
Rotational constants (GHz): 1.413, 0.647, 0.499

## NCCc1c[nH]cn1, C5H9N3

17
NCCc1c[nH]cn1
C -2.4302 -0.2662 0.3087
H 1.7644 -0.9745 0.5202
H 1.9506 2.0055 -1.4765
N -2.1006 -1.2752 -0.5376
N 1.6466 1.1108 -1.1175
C 1.0907 -0.1934 0.8731
C -0.3015 -0.4979 0.4340
H -2.7337 -1.8095 -1.1021
H -0.2082 -2.1670 -1.0472
H 0.8974 1.9307 0.7214
C -0.7343 -1.4310 -0.4680
C 1.5680 1.1530 0.3422
H 1.1230 -0.1783 1.9633
N -1.3760 0.2291 0.9095
H -3.4458 0.0611 0.4474
H 2.5671 1.3561 0.7275
H 0.7225 0.9466 -1.4981

Vibrational wavenumbers, cm⁻¹: 43, 98, 169, 254, 299, 373, 475, 510, 645, 663, 716, 756, 836, 862, 890, 922, 948, 985, 1048, 1091, 1116, 1136, 1171, 1209, 1253, 1297, 1340, 1359, 1376, 1426, 1470, 1477, 1519, 1529, 1611, 1654, 3008, 3050, 3081, 3104, 3261, 3280, 3496, 3583, 3683
Zero-point energy: 383.2 kJ/mol
Entropy at 298.15 K (vibrations below 60 cm^-1 counted as 60): 363.0 J/(mol K)
Rotational constants (GHz): 4.530, 1.352, 1.281

## CSc1cc2cccc(C)c2[nH]1, C10H11NS

23
CSc1cc2cccc(C)c2[nH]1
S -2.6908 -1.3396 1.7664
H -1.2347 -0.5547 3.5337
H 2.3277 1.8866 -2.3520
H -0.7343 -2.9070 -0.1327
H -2.4933 -1.6694 4.0987
H 1.5306 -2.3203 -2.0576
C 1.7491 1.0834 -1.9140
C -0.6305 -1.8361 -0.1057
H 0.6066 2.9357 0.4926
C -1.7626 -1.4787 3.3156
H 2.8126 -0.4333 -3.0078
H -1.0629 -2.3074 3.2595
C 1.3131 -1.3030 -1.7633
C 2.0262 -0.2456 -2.2905
N -0.9758 0.3116 0.4411
C 0.7583 1.3977 -1.0007
C 0.2955 -1.0274 -0.8368
C 0.4465 2.8013 -0.5789
H -0.5936 3.0565 -0.7914
C -1.3894 -0.9898 0.6607
H -1.4243 1.1142 0.8421
C 0.0461 0.3131 -0.4746
H 1.0797 3.5123 -1.1044

Vibrational wavenumbers, cm⁻¹: 40, 77, 133, 140, 172, 176, 189, 272, 296, 336, 397, 420, 496, 518, 527, 580, 609, 658, 711, 724, 757, 777, 824, 870, 903, 965, 974, 976, 976, 994, 1062, 1064, 1087, 1124, 1182, 1210, 1280, 1312, 1347, 1352, 1373, 1415, 1422, 1458, 1473, 1490, 1493, 1501, 1526, 1556, 1643, 1660, 3025, 3052, 3082, 3128, 3148, 3153, 3173, 3186, 3202, 3256, 3674
Zero-point energy: 488.1 kJ/mol
Entropy at 298.15 K (vibrations below 60 cm^-1 counted as 60): 442.1 J/(mol K)
Rotational constants (GHz): 1.782, 0.501, 0.416